**Bond dissociation enthalpies, computed (gas phase, 298.15 K, ±1.8 kJ/mol)**

**O=C=CC=CC1CC1**

bond	radicals formed	bond dissociation enthalpy (kJ/mol)
C-C	[CH]=CC=C=O + [CH]1CC1	464.3
C-H	O=C=CC=CC1[CH]C1 + hydrogen atom ([H])	455.0
C-H	O=C=CC=[C]C1CC1 + hydrogen atom ([H])	450.4
C-C	[CH]=C=O + [CH]=CC1CC1	445.1
C-H	O=C=C[C]=CC1CC1 + hydrogen atom ([H])	444.5
C-H	O=C=[C]C=CC1CC1 + hydrogen atom ([H])	391.8
C-H	O=C=CC=C[C]1CC1 + hydrogen atom ([H])	381.1

**O=C=CC=CC=O**

bond	radicals formed	bond dissociation enthalpy (kJ/mol)
C-H	O=C=CC=[C]C=O + hydrogen atom ([H])	475.4
C-C	[CH]=C=O + [CH]=CC=O	461.3
C-H	O=C=C[C]=CC=O + hydrogen atom ([H])	451.7
C-C	[CH]=CC=C=O + formyl radical ([CH]=O)	419.6
C-H	O=C=[C]C=CC=O + hydrogen atom ([H])	416.6
C-H	O=[C]C=CC=C=O + hydrogen atom ([H])	376.6

**O=C=CC=CF**

bond	radicals formed	bond dissociation enthalpy (kJ/mol)
C-F	[CH]=CC=C=O + fluorine atom ([F])	521.9
C-H	O=C=CC=[C]F + hydrogen atom ([H])	480.7
C-C	[CH]=C=O + [CH]=CF	461.6
C-H	O=C=C[C]=CF + hydrogen atom ([H])	451.7
C-H	O=C=[C]C=CF + hydrogen atom ([H])	399.3

**O=C=CC=CO**

bond	radicals formed	bond dissociation enthalpy (kJ/mol)
C-H	O=C=CC=[C]O + hydrogen atom ([H])	460.5
C-O	[CH]=CC=C=O + hydroxyl radical ([OH])	458.6
C-C	[CH]=C=O + [CH]=CO	450.0
C-H	O=C=C[C]=CO + hydrogen atom ([H])	441.2
C-H	O=C=[C]C=CO + hydrogen atom ([H])	363.1
O-H	[O]C=CC=C=O + hydrogen atom ([H])	306.4

**O=C=CC=CS**

bond	radicals formed	bond dissociation enthalpy (kJ/mol)
C-C	[CH]=C=O + [CH]=CS	450.8
C-H	O=C=CC=[C]S + hydrogen atom ([H])	441.3
C-H	O=C=C[C]=CS + hydrogen atom ([H])	440.8
C-H	O=C=[C]C=CS + hydrogen atom ([H])	376.2
C-S	[CH]=CC=C=O + sulfanyl radical ([SH])	369.0
S-H	O=C=CC=C[S] + hydrogen atom ([H])	311.0

**O=C=CC=C[N+](=O)[O-]**

bond	radicals formed	bond dissociation enthalpy (kJ/mol)
C-H	O=C=CC=[C][N+](=O)[O-] + hydrogen atom ([H])	490.8
C-C	[CH]=C=O + [CH]=C[N+](=O)[O-]	466.2
C-H	O=C=C[C]=C[N+](=O)[O-] + hydrogen atom ([H])	447.2
C-H	O=C=[C]C=C[N+](=O)[O-] + hydrogen atom ([H])	421.4
C-N	[CH]=CC=C=O + O=[N+][O-]	308.8